Calculated positions (bohr), a relaxed molecule. Atoms in the order of the SMILES, hydrogens last

15
C5H8OS
O -1.710 -0.786 -4.174
C 0.935 -0.492 -4.033
C 1.692 1.712 -2.330
C 0.739 1.319 0.232
C -0.185 0.872 2.270
C -1.258 0.296 4.734
S -2.716 -2.823 4.867
H -2.324 -1.042 -2.481
H 1.838 -2.223 -3.355
H 1.581 -0.135 -5.951
H 3.745 1.893 -2.305
H 0.913 3.459 -3.095
H -2.781 1.603 5.187
H 0.163 0.453 6.210
H -0.636 -4.108 4.223

Bonds of each atom but hydrogen, with their lengths:
O1: C2 2.665, H8 1.819
C2: O1 2.665, C3 2.886, H9 2.067, H10 2.055
C3: C2 2.886, C4 2.762, H11 2.061, H12 2.060
C4: C3 2.762, C5 2.282
C5: C4 2.282, C6 2.749
C6: C5 2.749, S7 3.446, H13 2.057, H14 2.055
S7: C6 3.446, H15 2.528

Triple bond: C4#C5

SMILES: OCCC#CCS